# Reaction enthalpies from bond strengths, calculated (isolated molecules, 298.15 K, bond dissociation enthalpies in kJ/mol, from a machine-learned potential, ±2 kJ/mol)

O=[N+]([O-])CC=CCCc1ccccc1 + N (ammonia) -> NC=CC[N+](=O)[O-] + CCc1ccccc1 (ethylbenzene): ΔH 12.6 kJ/mol
  broken: C-C in O=[N+]([O-])CC=CCCc1ccccc1 435.4, N-H in N (ammonia) 448.6
  formed: C-N in NC=CC[N+](=O)[O-] 445.6, C-H in CCc1ccccc1 (ethylbenzene) 425.8

O=[N+]([O-])CC=CCCl + BrBr (bromine) -> O=[N+]([O-])CBr + ClCC=CBr: ΔH 13.1 kJ/mol
  broken: C-C in O=[N+]([O-])CC=CCCl 422.3, Br-Br in BrBr (bromine) 192.5
  formed: C-Br in O=[N+]([O-])CBr 265.3, C-Br in ClCC=CBr 336.4